Geometry and vibrations (computed, isolated molecules, Å, at the energy minimum)

c1nc(OC[C@@H]2C[C@H]3CCCC[C@H]3O2)c[nH]1, C12H18N2O2

34
C12H18N2O2
C 0.6648 -0.2459 3.1269
N -1.7584 2.2667 -5.0642
O -0.4740 1.6597 -1.8870
C -0.3537 -0.6297 2.0606
C -0.6809 2.3078 -4.2015
H 0.8664 -2.2243 3.9608
H -1.7585 2.5599 -6.0227
H 0.9141 -0.3917 -0.9930
H 2.8798 -2.8499 2.6261
C 2.2558 -2.0042 2.3340
H -1.6175 0.1267 -1.0807
H 2.9298 -1.2371 1.9436
C -2.8104 1.7615 -4.3849
H -0.5396 -1.8055 0.2991
C -1.1947 1.0918 -0.7953
H -2.0121 1.7472 -0.4955
C 1.2731 -2.4449 1.2534
N -2.4928 1.4706 -3.1390
C 0.2740 -1.3558 0.8732
H 0.1404 0.1892 3.9781
H 1.8120 0.1139 0.4342
H 0.7178 -3.3096 1.6278
C 0.8269 -0.1772 0.0709
C 1.5107 -1.4450 3.5408
H 2.2109 -1.1582 4.3260
H -3.7787 1.6216 -4.8308
H -1.1573 -1.2140 2.5134
H 1.8053 -2.7807 0.3611
C -0.2028 0.9270 0.3341
H 0.2767 1.8891 0.5277
H 0.2883 2.6693 -4.4844
O -0.9554 0.5291 1.4872
C -1.1775 1.8085 -3.0255
H 1.3175 0.5339 2.7254

Frequencies (harmonic, cm-1): 21, 30, 37, 89, 116, 157, 182, 227, 251, 312, 318, 346, 388, 422, 438, 483, 505, 541, 598, 621, 649, 665, 715, 729, 754, 795, 811, 824, 870, 887, 898, 921, 938, 944, 956, 983, 995, 1026, 1059, 1069, 1077, 1086, 1093, 1102, 1118, 1127, 1150, 1166, 1172, 1211, 1227, 1250, 1258, 1278, 1287, 1293, 1312, 1334, 1339, 1345, 1355, 1360, 1373, 1377, 1382, 1387, 1405, 1409, 1432, 1489, 1494, 1494, 1495, 1505, 1514, 1520, 1522, 1625, 3016, 3020, 3029, 3033, 3038, 3040, 3049, 3056, 3067, 3068, 3078, 3082, 3091, 3105, 3117, 3270, 3299, 3686
Zero-point energy: 8.064 eV
Entropy at 298.15 K (vibrations below 60 cm^-1 counted as 60): 491.9 J/(mol K)
Rotational constants (GHz): 1.782, 0.205, 0.198

Cc1cc([N+](=O)[O-])n[nH]1, C4H5N3O2

14
C4H5N3O2
H -1.7307 2.2588 -0.6166
H -0.5094 1.3380 1.8326
O 2.2981 -2.2649 -0.8313
N 2.2172 -1.6458 0.2240
C -1.8770 1.1795 -0.6104
H 0.0894 -0.9110 -1.6491
H -2.0853 0.8602 -1.6272
N -0.1590 0.7043 1.1370
C 0.1547 -0.4684 -0.6737
O 2.9771 -1.7488 1.1689
C -0.6678 0.4764 -0.1027
C 1.1106 -0.7191 0.3228
N 0.9319 -0.0149 1.4242
H -2.7497 0.9557 0.0015

Frequencies (harmonic, cm-1): 57, 59, 154, 191, 309, 340, 417, 546, 562, 637, 681, 687, 775, 830, 841, 993, 1006, 1038, 1071, 1138, 1220, 1309, 1374, 1422, 1450, 1462, 1495, 1495, 1529, 1603, 1625, 3050, 3116, 3152, 3296, 3664
Zero-point energy: 2.765 eV
Entropy at 298.15 K (vibrations below 60 cm^-1 counted as 60): 375.0 J/(mol K)
Rotational constants (GHz): 4.689, 1.085, 0.886

CO[C@@H](C=O)/C=C/c1ccc(C#N)cc1, C12H11NO2

26
C12H11NO2
C 1.9095 1.9716 2.9821
C 1.5222 0.6602 3.2547
O -2.0978 0.5474 -3.7089
C -0.2125 -0.0875 -1.2709
C 1.6293 2.5375 1.7347
C 2.5886 2.7413 3.9827
H 0.7511 2.2490 -0.1831
H 0.1932 0.8192 -1.7025
H -0.5043 -1.3007 0.3913
H -3.0448 -0.3048 -2.1358
C 0.8642 -0.0753 2.2807
H -2.1445 -3.9742 -1.9507
C -0.0937 -0.3660 0.0306
H -1.0450 -3.3975 -3.2246
H 0.5632 -1.0923 2.4917
C 0.9741 1.7923 0.7704
H -2.6882 -2.7333 -3.0963
H 1.7367 0.2278 4.2208
H -0.2874 -1.1948 -3.0976
O -1.3593 -2.1469 -1.6019
C -0.9343 -0.9726 -2.2402
C 0.5882 0.4702 1.0235
N 3.1384 3.3607 4.7926
H 1.9218 3.5578 1.5349
C -2.1346 -0.1810 -2.7515
C -1.8340 -3.1084 -2.5265

Frequencies (harmonic, cm-1): 20, 41, 54, 70, 90, 135, 139, 150, 187, 208, 268, 280, 302, 397, 406, 425, 464, 478, 529, 552, 555, 633, 657, 730, 760, 821, 849, 864, 876, 931, 975, 990, 1003, 1011, 1038, 1073, 1093, 1130, 1169, 1187, 1197, 1220, 1227, 1243, 1271, 1299, 1328, 1329, 1353, 1357, 1392, 1442, 1487, 1505, 1514, 1547, 1605, 1657, 1702, 1785, 2279, 2931, 3004, 3009, 3071, 3154, 3174, 3182, 3188, 3196, 3211, 3212
Zero-point energy: 5.493 eV
Entropy at 298.15 K (vibrations below 60 cm^-1 counted as 60): 510.8 J/(mol K)
Rotational constants (GHz): 1.855, 0.211, 0.192

N#C[C@@](N)(CC=O)c1ccc([N+](=O)[O-])cc1, C10H9N3O3

25
C10H9N3O3
H -3.1671 0.5303 0.8217
H -2.2383 1.6043 0.0040
H 0.0433 1.4536 1.5081
C -0.0338 0.1865 -0.2191
N 3.9615 1.3853 -0.9006
C -2.0808 -0.8168 -1.1348
H 2.5329 -0.2693 -2.4044
N -2.2144 0.8341 0.6608
C 0.5925 1.0712 0.6607
H -0.8656 -1.0106 2.0254
C 1.9037 1.4682 0.4427
C -1.4546 -0.2737 0.0970
C -2.6947 -1.9687 1.5763
O 4.4689 2.1454 -0.0895
C 1.9778 0.0902 -1.5528
C 2.5729 0.9675 -0.6631
H 2.4064 2.1529 1.1070
C 0.6642 -0.2997 -1.3224
O -3.7702 -1.5305 1.2490
H -2.6247 -2.8395 2.2494
O 4.5215 0.9449 -1.8928
H -0.7543 -2.2201 0.7595
H 0.1832 -0.9746 -2.0166
N -2.5601 -1.2300 -2.1033
C -1.3703 -1.4009 1.1376

Frequencies (harmonic, cm-1): 29, 53, 57, 82, 123, 130, 154, 187, 199, 218, 276, 314, 355, 374, 402, 419, 439, 504, 526, 532, 562, 608, 638, 706, 712, 730, 768, 806, 859, 863, 876, 910, 917, 954, 994, 1007, 1008, 1035, 1112, 1128, 1135, 1155, 1202, 1238, 1272, 1316, 1326, 1346, 1385, 1390, 1418, 1439, 1440, 1533, 1588, 1648, 1654, 1660, 1782, 2278, 2953, 3042, 3088, 3198, 3211, 3236, 3236, 3497, 3586
Zero-point energy: 5.010 eV
Entropy at 298.15 K (vibrations below 60 cm^-1 counted as 60): 505.8 J/(mol K)
Rotational constants (GHz): 1.467, 0.251, 0.232